Computed proton affinities (isolated molecules, 298.15 K, machine-learned potential, ±0.018 eV):

CCOOC

ion formed	atom	proton affinity (eV)
CC[OH+]OC	O	8.019
CCO[OH+]C	O	7.930

COCCOOC

ion formed	atom	proton affinity (eV)
COOCC[OH+]C	O	8.873

COCOOC

ion formed	atom	proton affinity (eV)
COOC[OH+]C	O	8.373
COCO[OH+]C	O	8.033
COC[OH+]OC	O	8.021